**Conformers (computed, gas phase, atoms numbered as in the SMILES, hydrogens last, machine-learned potential, ±0.004 eV)**

**CC(=O)NC[C@H](O)CC(=O)O**

conformer: shape | relative energy (eV)
1: C1-C2-N4-C5 177°; C2-N4-C5-C6 -78°; N4-C5-C6-O7 62°; C5-C6-O7-H19 6°; C5-C6-C8-C9 63°; hydrogen bond O7-H···O3 1.82 Å; hydrogen bond O11-H···O7 1.84 Å | 0.000
2: C1-C2-N4-C5 -177°; C2-N4-C5-C6 100°; N4-C5-C6-O7 60°; C5-C6-O7-H19 180°; C5-C6-C8-C9 -180°; hydrogen bond O7-H···O10 2.04 Å | 0.047
3: C1-C2-N4-C5 173°; C2-N4-C5-C6 68°; N4-C5-C6-O7 -83°; C5-C6-O7-H19 39°; C5-C6-C8-C9 56°; hydrogen bond O7-H···O3 1.75 Å; hydrogen bond O11-H···O7 1.79 Å | 0.079
4: C1-C2-N4-C5 177°; C2-N4-C5-C6 69°; N4-C5-C6-O7 -86°; C5-C6-O7-H19 41°; C5-C6-C8-C9 -71°; hydrogen bond O7-H···O3 1.85 Å | 0.089
5: C1-C2-N4-C5 -177°; C2-N4-C5-C6 -93°; N4-C5-C6-O7 -172°; C5-C6-O7-H19 -71°; C5-C6-C8-C9 65°; hydrogen bond O7-H···O10 2.03 Å | 0.103

**C=C[C@H]1[C@H](C(C)(C)C)[C@]1(C)Cl**

1: C1-C2-C3-C4 149°; C3-C4-C5-C6 -142° | 0.000
2: C1-C2-C3-C4 21°; C3-C4-C5-C6 100° | 0.013

**C=C[C@H]1[C@H](C(C)(C)C)[C@@]1(C)Cl**

1: C1-C2-C3-C4 143°; C3-C4-C5-C6 -40° | 0.000
2: C1-C2-C3-C4 144°; C3-C4-C5-C6 -138° | 0.005

**C=C[C@H]1[C@@H](C(C)(C)C)[C@@]1(C)Cl**

1: C1-C2-C3-C4 135°; C3-C4-C5-C6 25° | 0.000
2: C1-C2-C3-C4 -121°; C3-C4-C5-C6 -96° | 0.128